Reaction enthalpies from bond strengths, computed (gas phase, 298.15 K, bond dissociation enthalpies in kcal/mol, ±0.5 kcal/mol)

CS(=O)Cc1cccs1 + CCl → CS(C)=O + ClCc1cccs1: ΔH 1.3 kcal/mol
  broken: S-C in CS(=O)Cc1cccs1 40.2, C-Cl in CCl 83.6
  formed: S-C in CS(C)=O 54.2, C-Cl in ClCc1cccs1 68.3

CNC(=O)C(N)OC(F)(F)F + Cl → NC(Cl)OC(F)(F)F + CNC=O: ΔH 13.0 kcal/mol
  broken: C-C in CNC(=O)C(N)OC(F)(F)F 85.1, Cl-H in Cl 103.0
  formed: C-Cl in NC(Cl)OC(F)(F)F 80.9, C-H in CNC=O 94.2

CN=CCCl + ClCl → ClCC=NCCl + Cl: ΔH -27.1 kcal/mol
  broken: C-H in CN=CCCl 88.7, Cl-Cl in ClCl 57.8
  formed: C-Cl in ClCC=NCCl 70.6, H-Cl in Cl 103.0